Calculated geometry (isolated molecules, Å, at the energy minimum)

**C=C[C@@H](Cl)C[C@H](C=C)c1ccco1, C11H13ClO**

Rotational constants (GHz): 0.808, 0.497, 0.419

26
C=C[C@@H](Cl)C[C@H](C=C)c1ccco1
H -2.1457 -2.4614 -2.2170
H -1.5058 3.1062 -0.9225
Cl 2.3677 -1.6696 -2.3219
H -0.3967 -0.9931 -3.0993
C -0.2987 -1.4550 -2.1230
C 0.9401 -1.1201 -1.3643
H -0.9565 -1.6323 3.7073
C 0.2092 2.3852 0.0652
H -0.3978 4.3861 -0.1810
C -1.0613 -0.5063 1.7529
C -0.4757 -1.0438 2.9465
C -0.6064 3.3431 -0.3690
H 1.0782 0.9123 -2.0387
H 1.1044 2.6432 0.6211
H -2.0788 -0.6025 1.4177
H -0.9821 0.7851 -0.6647
C -0.0140 0.9176 -0.1781
C 0.8226 -0.6622 2.9301
C -0.0727 0.1607 1.1065
C 1.0940 0.3686 -1.0930
H -1.1550 -2.7194 -0.6757
H 1.6489 -0.8197 3.5975
H 0.9785 -1.6860 -0.4357
O 1.0904 0.0734 1.8152
H 2.0646 0.5438 -0.6285
C -1.2515 -2.2540 -1.6476

**C=C[C@@H](Cl)C[C@@H](C=C)c1cccs1, C11H13ClS**

Rotational constants (GHz): 0.737, 0.455, 0.388

26
C=C[C@@H](Cl)C[C@@H](C=C)c1cccs1
H -1.3433 -0.1720 3.4002
H 1.0530 -0.9203 0.7797
Cl 0.2993 2.6678 1.0780
C -2.9216 0.0889 -1.6957
C 1.7275 -0.4734 -1.8840
H 3.3459 -1.7624 -2.2299
H 1.4990 0.9701 3.1859
H 0.8846 1.3526 -1.2378
C -2.7980 -1.2592 -1.5251
S -1.1778 -1.7088 -1.1946
C 2.7360 -1.2534 -1.4981
H 1.5228 -0.3643 -2.9433
H -1.5558 1.8382 -1.6242
H -0.8483 0.6317 1.2207
H 2.1492 0.4596 0.6868
H -0.0814 -0.0600 4.7469
H 2.9855 -1.4083 -0.4582
H -3.8573 0.5773 -1.9191
H -3.5648 -2.0122 -1.5890
C 0.5078 0.6733 2.8631
C -0.6373 -0.0734 -1.2717
C 0.1876 0.8950 1.4247
C 1.1237 0.1347 0.5005
C -0.3500 0.1181 3.7163
C 0.7934 0.2926 -0.9846
C -1.6796 0.7679 -1.5474

**C=C[C@@H](Cl)C[C@@H](Cl)C=C, C7H10Cl2**

Rotational constants (GHz): 1.531, 0.632, 0.588

19
C=C[C@@H](Cl)C[C@@H](Cl)C=C
H -1.4915 -1.4618 0.1436
H -1.8409 0.6699 -1.0885
H -0.4109 -1.5856 2.5385
C 0.1010 0.7490 -1.9579
C -0.0840 -0.0722 0.9816
C 0.3509 -0.9473 2.1065
H 1.8943 -1.6379 3.3602
H -0.6633 2.6760 -1.5956
C -1.0406 -0.0084 -1.3707
H 0.9172 0.1539 -2.3525
H 1.0023 2.6007 -2.3966
H 2.3645 -0.3329 2.1388
C 1.6022 -0.9753 2.5593
H 0.1427 -1.5725 -0.5072
H 0.7340 0.5681 0.6589
Cl -1.3564 1.0589 1.5899
Cl -1.7373 -1.0869 -2.6353
C 0.1505 2.0791 -1.9855
C -0.6347 -0.8746 -0.1875

**C=C[C@@H](Cl)C[C@H](Cl)C=C, C7H10Cl2**

Rotational constants (GHz): 1.586, 0.637, 0.586

19
C=C[C@@H](Cl)C[C@H](Cl)C=C
C 1.1191 1.4438 1.7356
H 0.4547 -1.5247 -1.1299
C -1.6619 -1.3621 -1.3208
C 1.1226 0.6373 0.4825
H -0.9653 0.8539 0.1430
Cl 2.3328 -0.6940 0.6562
H -1.0261 -3.3675 -1.3839
H -2.8457 -3.0875 -1.5528
H 0.8332 0.9220 2.6416
C -0.3160 -0.7584 -1.1092
C -1.8561 -2.6748 -1.4241
H 1.7258 3.2609 0.8629
H 1.3960 3.3043 2.6813
C -0.2408 0.0373 0.1829
H -0.5276 -0.6260 1.0023
H 1.4689 1.2353 -0.3563
C 1.4290 2.7380 1.7624
H -2.4955 -0.6712 -1.3722
Cl 0.0530 0.3333 -2.5015

**C=C[C@@H](F)C[C@@H](C=C)B(O)O, C7H12BFO2**

Rotational constants (GHz): 1.440, 0.659, 0.542

23
C=C[C@@H](F)C[C@@H](C=C)B(O)O
C 1.6320 -0.0689 1.0251
C -0.3477 -1.1288 -1.0375
O -3.1831 -0.6582 -0.5289
C 2.3366 1.7767 -0.4826
H -0.0234 -1.5537 -3.0790
O -2.6946 0.0934 1.6352
H 0.0911 -1.3806 1.6717
H 2.0048 -0.7065 0.2213
C 1.8980 1.3630 0.7041
H 1.6877 2.0710 1.4979
H -0.5709 0.8429 -0.3183
C 0.1680 -0.3553 1.3029
H -0.1939 -2.1640 -0.7430
H -0.3825 0.2125 -2.6646
H -3.6500 0.0377 1.7090
H -0.1766 0.2984 2.1041
H 2.5489 1.0702 -1.2745
H -2.7661 -0.9145 -1.3559
F 2.3550 -0.4037 2.1755
C -0.7129 -0.1773 0.0629
C -0.2507 -0.8090 -2.3299
B -2.2627 -0.2696 0.3979
H 2.4931 2.8244 -0.6935

**C=C[C@@H](F)C[C@H](C=C)C(=C)C, C10H15F**

Rotational constants (GHz): 1.285, 0.776, 0.649

26
C=C[C@@H](F)C[C@H](C=C)C(=C)C
C -0.3538 0.8022 -3.1021
H 1.1197 -1.7641 -0.5511
H -1.5571 -0.4378 -1.1591
H 1.2023 0.7045 -0.3640
C 0.2403 -1.2015 -0.2313
H -2.0010 -0.5033 1.3454
F -1.1087 -2.2800 -1.8242
C -0.6531 2.2161 0.4324
H -2.1959 1.0457 2.1662
H -0.2894 -1.8170 0.4974
H 0.1740 1.2468 -3.9332
C 2.0303 -1.2262 2.0702
H -1.4755 2.8290 0.7762
C -0.5016 0.9592 0.8558
H 0.0434 2.6596 -0.2666
H 0.8540 -0.9181 -3.0061
C 0.6768 0.1202 0.3976
C 0.0131 -0.3717 -2.5934
H -0.9362 -0.0901 2.6764
H 1.9998 0.8578 1.9819
H 1.6922 -2.1783 1.6860
C 1.6307 -0.0666 1.5499
C -1.4633 0.3225 1.8152
H 2.7195 -1.2481 2.9018
H -1.1921 1.3489 -2.6912
C -0.6683 -1.0099 -1.4302